Calculated effects of one substituent (isolated molecules, 298.15 K, ±0.02 eV)

**Loss of water**

substituent: molecule, product, reaction enthalpy (eV)
- cyclopropyl: COC(O)(S)CC1CC1, COC(S)=CC1CC1 + O, 0.651
- aminomethyl: COC(O)(S)CCN, COC(S)=CCN + O, 0.852
- nitro: COC(O)(S)C[N+](=O)[O-], COC(S)=C[N+](=O)[O-] + O, 0.677
- propargyl: C#CCCC(O)(S)OC, C#CCC=C(S)OC + O, 0.719
- ethyl: CCCC(O)(S)OC, CCC=C(S)OC + O, 0.653
- cyclobutyl: COC(O)(S)CC1CCC1, COC(S)=CC1CCC1 + O, 0.610

**Oxime formation with NO**

- vinyl: C=CC(CC=O)CC1CC1, C=CC(CC=NO)CC1CC1 + O, -0.524
- amino: NC(CC=O)CC1CC1, NC(CC=NO)CC1CC1 + O, -0.535
- methyl: CC(CC=O)CC1CC1, CC(CC=NO)CC1CC1 + O, -0.553
- 2-thienyl: O=CCC(CC1CC1)c1cccs1, ON=CCC(CC1CC1)c1cccs1 + O, -0.565
- silyl: O=CCC([SiH3])CC1CC1, ON=CCC([SiH3])CC1CC1 + O, -0.524
- difluoromethyl: O=CCC(CC1CC1)C(F)F, ON=CCC(CC1CC1)C(F)F + O, -0.542
- benzyl: O=CCC(Cc1ccccc1)CC1CC1, ON=CCC(Cc1ccccc1)CC1CC1 + O, -0.563
- cyclopropyl: O=CCC(CC1CC1)C1CC1, ON=CCC(CC1CC1)C1CC1 + O, -0.523
- H: O=CCCCC1CC1, ON=CCCCC1CC1 + O, -0.544

**Proton affinity**

substituent: molecule, product, proton affinity (eV)
- phenyl: c1ccc(-c2cncs2)cc1, c1ccc(-c2c[nH+]cs2)cc1, 9.579
- allyl: C=CCc1cncs1, C=CCc1c[nH+]cs1, 9.578
- 4-pyridyl: c1cc(-c2cncs2)ccn1, c1cc(-c2c[nH+]cs2)ccn1, 9.344
- isopropenyl: C=C(C)c1cncs1, C=C(C)c1c[nH+]cs1, 9.528
- dimethylamino: CN(C)c1cncs1, CN(C)c1c[nH+]cs1, 9.814
- chloromethyl: ClCc1cncs1, ClCc1c[nH+]cs1, 9.317
- 4-methylphenyl: Cc1ccc(-c2cncs2)cc1, Cc1ccc(-c2c[nH+]cs2)cc1, 9.648
- ethynyl: C#Cc1cncs1, C#Cc1c[nH+]cs1, 9.280
- 2-hydroxyethyl: OCCc1cncs1, OCCc1c[nH+]cs1, 9.711
- carbamoyl: NC(=O)c1cncs1, NC(=O)c1c[nH+]cs1, 9.256
- difluoromethyl: FC(F)c1cncs1, FC(F)c1c[nH+]cs1, 9.091
- bromo: Brc1cncs1, Brc1c[nH+]cs1, 9.195
- 4-cyanophenyl: N#Cc1ccc(-c2cncs2)cc1, N#Cc1ccc(-c2c[nH+]cs2)cc1, 9.293
- H: c1cscn1, c1csc[nH+]1, 9.337
- acetamido: CC(=O)Nc1cncs1, CC(=O)Nc1c[nH+]cs1, 9.690
- cyclobutyl: c1ncc(C2CCC2)s1, c1[nH+]cc(C2CCC2)s1, 9.622
- 2-oxopropyl: CC(=O)Cc1cncs1, CC(=O)Cc1c[nH+]cs1, 9.702
- isopropyl: CC(C)c1cncs1, CC(C)c1c[nH+]cs1, 9.610
- ethyl: CCc1cncs1, CCc1c[nH+]cs1, 9.568
- trimethylsilyl: C[Si](C)(C)c1cncs1, C[Si](C)(C)c1c[nH+]cs1, 9.672